**Calculated isomers (gas phase, 298.15 K)**

**C11H15ClN4O5S2 (±0.3 kcal/mol)**

isomer,relative enthalpy (kcal/mol)
CS(=O)(=O)[C@@H]1CCCS[C@H](/N=C\Nc2c([N+](=O)[O-])noc2Cl)C1,4.4
CS(=O)(=O)[C@@H]1CCCS[C@@H](/N=C\Nc2c([N+](=O)[O-])noc2Cl)C1,4.2
CS(=O)(=O)[C@@H]1CCCS[C@@H](/N=C/Nc2c([N+](=O)[O-])noc2Cl)C1,0.0
CS(=O)(=O)[C@@H]1CCCS[C@H](/N=C/Nc2c([N+](=O)[O-])noc2Cl)C1,0.3

**C9H15F2NO (±0.2 kcal/mol)**

isomer,relative enthalpy (kcal/mol)
O[C@@H]1C[C@@H]2CCC[C@@H](C(F)F)[C@@H]2N1,1.7
O[C@@H]1C[C@@H]2CCC[C@H](C(F)F)[C@@H]2N1,0.2
O[C@@H]1C[C@H]2CCC[C@@H](C(F)F)[C@@H]2N1,0.0
O[C@@H]1C[C@@H]2CCC[C@H](C(F)F)[C@H]2N1,1.5

**C8H15ClOSi (±0.2 kcal/mol)**

isomer,relative enthalpy (kcal/mol)
C=C(Cl)CO/C=C/[Si](C)(C)C,0.0
C=C(Cl)CO/C=C\[Si](C)(C)C,0.8

**C10H12O3 (±0.2 kcal/mol)**

isomer,relative enthalpy (kcal/mol)
C#CC/C=C/O[C@@H](C=C)OC(C)=O,0.7
C#CC/C=C\O[C@@H](C=C)OC(C)=O,0.0

**C6H10O2S (±0.19 kcal/mol)**

isomer,relative enthalpy (kcal/mol)
C[S@@](=O)C1=C[C@@H]1CCO,0.0
C[S@@](=O)C1=C[C@H]1CCO,0.6

**C16H18N2O3S (±0.3 kcal/mol)**

isomer,relative enthalpy (kcal/mol)
CC(C)(C)/C(=C/CS(=O)(=O)c1ccco1)c1c[nH]c(C#N)c1,0.0
CC(C)(C)/C(=C\CS(=O)(=O)c1ccco1)c1c[nH]c(C#N)c1,6.9

**C5H7NO4 (±0.2 kcal/mol)**

isomer,relative enthalpy (kcal/mol)
CC(=O)/C=C\[C@@H](O)[N+](=O)[O-],1.0
CC(=O)/C=C/[C@@H](O)[N+](=O)[O-],0.0

**C8H10BrN (±0.5 kcal/mol)**

isomer,relative enthalpy (kcal/mol)
Nc1ccc(CCBr)cc1,0.3
CC(C)c1cnccc1Br,7.5
CCNc1cccc(Br)c1,7.7
CC(C)c1cncc(Br)c1,7.5
CC(C)c1cc(Br)ccn1,4.7
CN(C)c1ccc(Br)cc1,16.8
N[C@@H](CBr)c1ccccc1,3.9
CC[C@@H](Br)c1ccncc1,6.3
Nc1cccc(CCBr)c1,0.0
NCCc1cccc(Br)c1,6.9
C#CC[C@@H](Br)CCCC#N,47.6
BrCCCc1ccncc1,6.3